Computed electron affinities of radicals (isolated molecules, 298.15 K, ±0.02 eV)

| radical | anion | electron affinity (eV) |
| --- | --- | --- |
| NCOC(=O)N[CH]C=O | NCOC(=O)N[CH-]C=O | 1.878 |
| NCOC(=O)NCC[O] | NCOC(=O)NCC[O-] | 2.413 |
| NCOC(=O)NC[O] | NCOC(=O)NC[O-] | 2.472 |
| [O]CCOC(=O)NCBr | O=C(NCBr)OCC[O-] | 2.486 |
| NCOC(=O)NC[S] | NCOC(=O)NC[S-] | 2.505 |
| NCOC(=O)[N]CCc1ccccc1 | NCOC(=O)[N-]CCc1ccccc1 | 2.817 |
| NCOC(=O)[N]CO | NCOC(=O)[N-]CO | 2.995 |
| NCOC(=O)[N]CCO | NCOC(=O)[N-]CCO | 3.016 |
| NCOC(=O)[N]CS | NCOC(=O)[N-]CS | 3.053 |
| NCOC(=O)[N]CC=O | NCOC(=O)[N-]CC=O | 3.118 |
| NCOC(=O)[N]CF | NCOC(=O)[N-]CF | 3.143 |
| NCOC(=O)[N]C[N+](=O)[O-] | NCOC(=O)[N-]C[N+](=O)[O-] | 3.536 |